# Geometry, computed (isolated molecules, Å, at the energy minimum)

29
C10H12O6S
O -0.1807 2.3329 -1.0967
C 1.9593 -1.1552 -0.6302
C 0.1834 -2.7757 -1.3721
H -0.8985 3.9273 -1.1691
C -0.4874 -3.3730 1.2532
O 0.7026 0.7047 0.1619
H -1.2235 1.3723 1.6957
C 0.8825 -2.1633 -0.3317
O -1.6263 3.2496 1.1044
O -1.3283 4.7326 -0.8003
H 1.0717 -2.0011 1.7966
H -1.3708 -4.1460 -1.9222
H 0.4476 -2.5495 -2.3979
C -1.1794 -3.9767 0.2098
S -1.0880 4.7050 0.7319
H -0.7415 -3.6040 2.2781
C -0.6755 2.2110 1.2750
H 0.1138 2.5099 1.9623
C -0.0405 1.7793 -0.0287
H 2.6195 -1.0403 0.2295
C 1.3921 0.1970 -1.0043
H 0.6791 0.1236 -1.8229
H -1.9735 -4.6789 0.4190
O 0.3041 4.7210 1.0169
H 2.1701 0.9090 -1.2740
C -0.8406 -3.6766 -1.1057
O -1.9789 5.6284 1.3071
C 0.5358 -2.4703 0.9820
H 2.5721 -1.4930 -1.4678
SMILES: O=C(COS(=O)(=O)O)OCCc1ccccc1